Conformers of C=C[C@@H](OC/C=C/S(C)(=O)=O)C(=O)OC, computed (gas phase, atoms numbered as in the SMILES, hydrogens last, ±0.004 eV)

conformer: shape | energy above the lowest (eV)
1: C1-C2-C3-O4 -1°; C2-C3-O4-C5 -157°; C3-O4-C5-C6 -63°; O4-C5-C6-C7 118°; C6-C7-S8-C9 120° | 0.000
2: C1-C2-C3-O4 133°; C2-C3-O4-C5 -162°; C3-O4-C5-C6 -66°; O4-C5-C6-C7 122°; C6-C7-S8-C9 120° | 0.007
3: C1-C2-C3-O4 117°; C2-C3-O4-C5 -87°; C3-O4-C5-C6 -82°; O4-C5-C6-C7 -5°; C6-C7-S8-C9 118° | 0.069
4: C1-C2-C3-O4 131°; C2-C3-O4-C5 -175°; C3-O4-C5-C6 65°; O4-C5-C6-C7 -129°; C6-C7-S8-C9 112° | 0.108